# Conformers (calculated, isolated molecules, atoms numbered as in the SMILES, hydrogens last, ±0.4 kJ/mol)

## [N-]=[N+]=NC(=O)CS

conformer	shape	energy above the lowest (kJ/mol)
1	N2-N3-C4-O5 -2°; N3-C4-C6-S7 -91°; C4-C6-S7-H10 -63°	0.0
2	N2-N3-C4-O5 2°; N3-C4-C6-S7 73°; C4-C6-S7-H10 -68°	0.4
3	N2-N3-C4-O5 0°; N3-C4-C6-S7 129°; C4-C6-S7-H10 52°	1.8

## S[C@H]1[C@H](Cl)[C@H]1C/C=C/C1CCCCCCC1

conformer	shape	energy above the lowest (kJ/mol)
1	H17-S1-C2-C3 -143°; C3-C5-C6-C7 -79°; C5-C6-C7-C8 113°; C7-C8-C9-C10 -116°	0.0
2	H17-S1-C2-C3 72°; C3-C5-C6-C7 153°; C5-C6-C7-C8 -115°; C7-C8-C9-C10 4°	0.8
3	H17-S1-C2-C3 -130°; C3-C5-C6-C7 153°; C5-C6-C7-C8 -4°; C7-C8-C9-C10 116°	1.3
4	H17-S1-C2-C3 76°; C3-C5-C6-C7 -82°; C5-C6-C7-C8 -114°; C7-C8-C9-C10 3°	3.4
5	H17-S1-C2-C3 72°; C3-C5-C6-C7 148°; C5-C6-C7-C8 -1°; C7-C8-C9-C10 -121°	3.8

## S[C@H]1[C@H](Cl)[C@H]1C/C=C\C1CCCCCCC1

conformer	shape	energy above the lowest (kJ/mol)
1	H17-S1-C2-C3 -133°; C3-C5-C6-C7 153°; C5-C6-C7-C8 -128°; C7-C8-C9-C10 -98°	0.0
2	H17-S1-C2-C3 72°; C3-C5-C6-C7 154°; C5-C6-C7-C8 93°; C7-C8-C9-C10 -125°	8.1
3	H17-S1-C2-C3 -141°; C3-C5-C6-C7 -81°; C5-C6-C7-C8 -108°; C7-C8-C9-C10 -116°	8.2
4	H17-S1-C2-C3 77°; C3-C5-C6-C7 -86°; C5-C6-C7-C8 95°; C7-C8-C9-C10 -117°	8.7
5	H17-S1-C2-C3 77°; C3-C5-C6-C7 -85°; C5-C6-C7-C8 -118°; C7-C8-C9-C10 -129°	9.2